Computed conformers (gas phase, atoms numbered as in the SMILES, hydrogens last, from a machine-learned potential, ±0.1 kcal/mol):

N#C[C@@H](Cc1cccs1)c1ccncc1

conformer  shape                                                     ΔE (kcal/mol)
1          C2-C3-C4-C5 -177°; C3-C4-C5-C6 -101°; C2-C3-C10-C11 148°  0.00
2          C2-C3-C4-C5 67°; C3-C4-C5-C6 -79°; C2-C3-C10-C11 158°     0.17
3          C2-C3-C4-C5 -63°; C3-C4-C5-C6 89°; C2-C3-C10-C11 -24°     0.78

N#C[C@@H](Cc1ccncc1)C1CC1

conformer  shape                                                  ΔE (kcal/mol)
1          C2-C3-C4-C5 -174°; C3-C4-C5-C6 79°; C2-C3-C11-C12 30°  0.00
2          C2-C3-C4-C5 68°; C3-C4-C5-C6 96°; C2-C3-C11-C12 85°    0.12
3          C2-C3-C4-C5 -64°; C3-C4-C5-C6 87°; C2-C3-C11-C12 -40°  0.16
4          C2-C3-C4-C5 66°; C3-C4-C5-C6 96°; C2-C3-C11-C12 36°    0.16
5          C2-C3-C4-C5 -65°; C3-C4-C5-C6 88°; C2-C3-C11-C12 82°   0.28

N#C[C@@H](Cl)C[C@H]1CO1

conformer  shape                                ΔE (kcal/mol)
1          C2-C3-C5-C6 174°; C3-C5-C6-C7 -136°  0.00
2          C2-C3-C5-C6 -59°; C3-C5-C6-C7 91°    0.87
3          C2-C3-C5-C6 175°; C3-C5-C6-C7 100°   1.37
4          C2-C3-C5-C6 60°; C3-C5-C6-C7 89°     1.43
5          C2-C3-C5-C6 -60°; C3-C5-C6-C7 -159°  2.01

N#C[C@@H](Cl)CCCl

conformer  shape                                 ΔE (kcal/mol)
1          C2-C3-C5-C6 176°; C3-C5-C6-Cl7 -62°   0.00
2          C2-C3-C5-C6 61°; C3-C5-C6-Cl7 63°     0.22
3          C2-C3-C5-C6 -59°; C3-C5-C6-Cl7 178°   1.35
4          C2-C3-C5-C6 176°; C3-C5-C6-Cl7 -177°  1.79
5          C2-C3-C5-C6 61°; C3-C5-C6-Cl7 178°    1.83

N#C[C@@H](Cl)CCF

conformer  shape                                ΔE (kcal/mol)
1          C2-C3-C5-C6 173°; C3-C5-C6-F7 -59°   0.00
2          C2-C3-C5-C6 62°; C3-C5-C6-F7 61°     0.13
3          C2-C3-C5-C6 -59°; C3-C5-C6-F7 178°   1.70
4          C2-C3-C5-C6 175°; C3-C5-C6-F7 -174°  2.00
5          C2-C3-C5-C6 61°; C3-C5-C6-F7 177°    2.15

N#C[C@@H](Cl)CCc1ccccc1

conformer  shape                                                 ΔE (kcal/mol)
1          C2-C3-C5-C6 59°; C3-C5-C6-C7 57°; C5-C6-C7-C8 73°     0.00
2          C2-C3-C5-C6 175°; C3-C5-C6-C7 -58°; C5-C6-C7-C8 106°  0.11
3          C2-C3-C5-C6 -59°; C3-C5-C6-C7 178°; C5-C6-C7-C8 -92°  1.14
4          C2-C3-C5-C6 174°; C3-C5-C6-C7 -177°; C5-C6-C7-C8 92°  1.54
5          C2-C3-C5-C6 -71°; C3-C5-C6-C7 62°; C5-C6-C7-C8 70°    2.42